Computed electron affinities of radicals (isolated molecules, 298.15 K, from a machine-learned potential, ±2 kJ/mol)

{"radical": "CC(=O)N[C](N)C(=O)OCN(C)C", "anion": "CC(=O)N[C-](N)C(=O)OCN(C)C", "electron_affinity_kj_per_mol": 114.2}
{"radical": "CC(=O)NC[N]CN", "anion": "CC(=O)NC[N-]CN", "electron_affinity_kj_per_mol": 150.5}
{"radical": "[CH2]C(=O)NCNCN", "anion": "[CH2-]C(=O)NCNCN", "electron_affinity_kj_per_mol": 167.9}
{"radical": "[CH2]C(=O)NC(N)C(=O)OCN(C)C", "anion": "[CH2-]C(=O)NC(N)C(=O)OCN(C)C", "electron_affinity_kj_per_mol": 189.1}
{"radical": "CC(=O)NC([NH])C(=O)OCN(C)C", "anion": "CC(=O)NC([NH-])C(=O)OCN(C)C", "electron_affinity_kj_per_mol": 194.1}
{"radical": "CC(=O)[N]CNCN", "anion": "CC(=O)[N-]CNCN", "electron_affinity_kj_per_mol": 274.8}
{"radical": "CC(=O)[N]C(N)C(=O)OCN(C)C", "anion": "CC(=O)[N-]C(N)C(=O)OCN(C)C", "electron_affinity_kj_per_mol": 307.5}
{"radical": "[C]#Cc1ccc2nc(C(=O)OC)[nH]c2c1", "anion": "[C-]#Cc1ccc2nc(C(=O)OC)[nH]c2c1", "electron_affinity_kj_per_mol": 321.7}
{"radical": "C#Cc1ccc2c(c1)[N]C(C(=O)OC)=N2", "anion": "C#Cc1ccc2nc(C(=O)OC)[n-]c2c1", "electron_affinity_kj_per_mol": 355.2}
{"radical": "[C]#Cc1cc(C(F)(F)F)ccn1", "anion": "[C-]#Cc1cc(C(F)(F)F)ccn1", "electron_affinity_kj_per_mol": 358.8}